# Computed conformers of Cc1ccccc1C[C@H](C=O)c1ccnc2ccccc12 (gas phase, atoms numbered as in the SMILES, hydrogens last, from a machine-learned potential, ±0.4 kJ/mol)

conformer	shape	energy above the lowest (kJ/mol)
1	C6-C7-C8-C9 74°; C7-C8-C9-C10 -165°; C8-C9-C10-O11 11°; C8-C9-C12-C13 -102°	0.0
2	C6-C7-C8-C9 -92°; C7-C8-C9-C10 -165°; C8-C9-C10-O11 12°; C8-C9-C12-C13 -106°	0.7
3	C6-C7-C8-C9 -83°; C7-C8-C9-C10 75°; C8-C9-C10-O11 21°; C8-C9-C12-C13 84°	2.3
4	C6-C7-C8-C9 -87°; C7-C8-C9-C10 72°; C8-C9-C10-O11 20°; C8-C9-C12-C13 -96°	4.4
5	C6-C7-C8-C9 -92°; C7-C8-C9-C10 -163°; C8-C9-C10-O11 -139°; C8-C9-C12-C13 -110°	10.6